## Conformers, computed (isolated molecules, atoms numbered as in the SMILES, hydrogens last, ±0.1 kcal/mol)

### Cc1ccc(-c2cccc(P(C)(C)=O)c2)cc1

conformer,shape,relative energy (kcal/mol)
1,C4-C5-C6-C7 -36°; C9-C10-P11-C12 -53°,0.00
2,C4-C5-C6-C7 144°; C9-C10-P11-C12 55°,0.01
3,C4-C5-C6-C7 -141°; C9-C10-P11-C12 -124°,0.03
4,C4-C5-C6-C7 141°; C9-C10-P11-C12 -128°,0.05

### O=C(Nc1ccncc1)[C@@H]1C[C@@H](Oc2ccno2)O1

conformer,shape,relative energy (kcal/mol)
1,O1-C2-N3-C4 -1°; C2-N3-C4-C5 -178°; O1-C2-C10-C11 -73°; C11-C12-O13-C14 176°; C12-O13-C14-C15 -16°; hydrogen bond N3-H···O19 2.11 Å,0.00
2,O1-C2-N3-C4 -2°; C2-N3-C4-C5 -177°; O1-C2-C10-C11 -73°; C11-C12-O13-C14 176°; C12-O13-C14-C15 -174°; hydrogen bond N3-H···O19 2.08 Å,0.20
3,O1-C2-N3-C4 -1°; C2-N3-C4-C5 2°; O1-C2-C10-C11 -75°; C11-C12-O13-C14 -82°; C12-O13-C14-C15 -176°; hydrogen bond N3-H···O19 2.10 Å,1.46
4,O1-C2-N3-C4 -1°; C2-N3-C4-C5 1°; O1-C2-C10-C11 -72°; C11-C12-O13-C14 -81°; C12-O13-C14-C15 4°; hydrogen bond N3-H···O19 2.10 Å,1.94

### CP(C)/C=C(/O)C[C@@H]1CO1

conformer,shape,relative energy (kcal/mol)
1,C1-P2-C4-C5 -128°; C4-C5-O6-H18 161°; C4-C5-C7-C8 -125°; C5-C7-C8-C9 22°; hydrogen bond O6-H···O10 1.89 Å,0.00
2,C1-P2-C4-C5 -131°; C4-C5-O6-H18 -169°; C4-C5-C7-C8 124°; C5-C7-C8-C9 136°; hydrogen bond O6-H···O10 1.98 Å,0.48

### CC(=O)NC[C@@H](N)Cc1ccccc1

conformer,shape,relative energy (kcal/mol)
1,C1-C2-N4-C5 176°; C2-N4-C5-C6 -125°; N4-C5-C6-N7 -54°; C5-C6-N7-H22 173°; C5-C6-C8-C9 72°,0.00
2,C1-C2-N4-C5 -170°; C2-N4-C5-C6 86°; N4-C5-C6-N7 -46°; C5-C6-N7-H22 -40°; C5-C6-C8-C9 -51°; hydrogen bond N7-H···O3 2.26 Å,0.62
3,C1-C2-N4-C5 179°; C2-N4-C5-C6 145°; N4-C5-C6-N7 56°; C5-C6-N7-H22 -169°; C5-C6-C8-C9 -65°,0.75
4,C1-C2-N4-C5 179°; C2-N4-C5-C6 155°; N4-C5-C6-N7 56°; C5-C6-N7-H22 -174°; C5-C6-C8-C9 64°,1.12
5,C1-C2-N4-C5 172°; C2-N4-C5-C6 -77°; N4-C5-C6-N7 161°; C5-C6-N7-H22 58°; C5-C6-C8-C9 57°,1.19

### COC(=O)[C@@]12CCC[C@H]1[C@](C(C)=O)(C(=O)OC)CC2

conformer,shape,relative energy (kcal/mol)
1,C1-O2-C3-O4 -6°; O2-C3-C5-C6 122°; C9-C10-C11-C12 -71°; C9-C10-C14-O15 -15°; C10-C14-O16-C17 178°,0.00
2,C1-O2-C3-O4 7°; O2-C3-C5-C6 -31°; C9-C10-C11-C12 165°; C9-C10-C14-O15 120°; C10-C14-O16-C17 179°,1.06
3,C1-O2-C3-O4 6°; O2-C3-C5-C6 -29°; C9-C10-C11-C12 161°; C9-C10-C14-O15 -146°; C10-C14-O16-C17 177°,1.15

### C/C=C/[C@@H]1C[C@@H]1N

conformer,shape,relative energy (kcal/mol)
1,C2-C3-C4-C5 -144°; C5-C6-N7-H17 86°,0.00
2,C2-C3-C4-C5 127°; C5-C6-N7-H17 -46°,3.04

18
C/C=C/[C@@H]1C[C@@H]1N conformer 1, 0.00 kcal/mol
C 1.737 -1.874 -1.701
C 1.275 -0.528 -1.242
C 0.455 -0.327 -0.208
C 0.010 1.006 0.235
C -0.189 1.287 1.708
C -1.376 1.204 0.804
N -2.210 0.040 0.936
H 1.309 -2.663 -1.085
H 2.824 -1.956 -1.653
H 1.450 -2.057 -2.737
H 1.641 0.333 -1.795
H 0.076 -1.175 0.350
H 0.386 1.831 -0.355
H 0.111 2.251 2.089
H -0.045 0.451 2.377
H -1.848 2.146 0.544
H -2.902 0.179 1.659
H -2.703 -0.147 0.073

18
C/C=C/[C@@H]1C[C@@H]1N conformer 2, 3.04 kcal/mol
C -0.014 2.834 0.413
C -0.443 1.413 0.232
C 0.113 0.375 0.862
C -0.341 -1.033 0.711
C 0.650 -2.110 0.332
C -0.429 -1.692 -0.636
N -0.151 -0.936 -1.828
H 0.815 2.907 1.115
H -0.838 3.442 0.790
H 0.296 3.275 -0.535
H -1.257 1.224 -0.459
H 0.931 0.556 1.554
H -1.099 -1.339 1.420
H 0.583 -3.072 0.819
H 1.652 -1.776 0.098
H -1.250 -2.383 -0.764
H 0.466 -0.164 -1.616
H 0.316 -1.520 -2.508